## Calculated enthalpies of isomers (gas phase, 298.15 K)

### C7H7Cl (±0.4 kcal/mol)

{"isomer": "CC#C/C=C\\C=C/Cl", "delta_h_relative_to_the_lowest_isomer_listed_kcal_per_mol": 0.0}
{"isomer": "C#CCC1=C[C@H](Cl)C1", "delta_h_relative_to_the_lowest_isomer_listed_kcal_per_mol": 16.2}

### C10H7N5O (±0.7 kcal/mol)

{"isomer": "c1cc2nc(Cc3nnno3)ccc2cn1", "delta_h_relative_to_the_lowest_isomer_listed_kcal_per_mol": 0.0}
{"isomer": "c1ccc2c(Oc3c[nH]nn3)nncc2c1", "delta_h_relative_to_the_lowest_isomer_listed_kcal_per_mol": 3.3}

### C15H20 (±0.2 kcal/mol)

{"isomer": "C=CC[C@H]1CC[C@@H](c2ccc(C)cc2)C1", "delta_h_relative_to_the_lowest_isomer_listed_kcal_per_mol": 0.0}
{"isomer": "C=CC[C@H]1CC[C@H](c2ccc(C)cc2)C1", "delta_h_relative_to_the_lowest_isomer_listed_kcal_per_mol": 0.1}